Geometry and vibrations, computed (isolated molecules, Å, at the energy minimum)

C[Si@@](CS)(C[N+](=O)[O-])[C@@]1(Cl)SCC[C@@H]1Cl, C7H13Cl2NO2S2Si:

28
C[Si@@](CS)(C[N+](=O)[O-])[C@@]1(Cl)SCC[C@@H]1Cl C7H13Cl2NO2S2Si
C -1.4964 2.1729 0.4235
Si -0.4963 0.6239 0.6154
C 1.0962 0.9930 1.5267
S 2.0663 -0.4556 2.0455
C -1.5035 -0.6660 1.5791
N -1.8516 -0.1102 2.9064
O -2.9381 0.4292 3.0371
O -0.9966 -0.1819 3.7840
C -0.1483 -0.1098 -1.1077
Cl -1.7747 -0.4785 -1.8399
S 0.7340 1.1307 -2.0776
C 1.7142 -0.0782 -3.0496
C 1.1907 -1.4558 -2.6661
C 0.7663 -1.3366 -1.2130
Cl 0.0297 -2.8399 -0.6120
H -1.7578 2.5748 1.4035
H -0.9318 2.9339 -0.1167
H -2.4196 1.9784 -0.1209
H 0.8944 1.6221 2.3943
H 1.7501 1.5638 0.8648
H 1.1719 -0.9227 2.9251
H -0.9215 -1.5672 1.7472
H -2.4324 -0.8933 1.0645
H 1.5877 0.1366 -4.1068
H 2.7607 0.0430 -2.7805
H 1.9534 -2.2226 -2.7873
H 0.3241 -1.7252 -3.2677
H 1.6288 -1.1586 -0.5711

Frequencies (harmonic, cm-1): 24, 32, 65, 73, 80, 88, 101, 125, 140, 141, 164, 166, 174, 187, 201, 222, 264, 284, 314, 337, 376, 397, 479, 502, 542, 570, 636, 657, 687, 702, 717, 742, 770, 784, 792, 805, 823, 849, 866, 909, 928, 940, 979, 1008, 1034, 1091, 1153, 1165, 1185, 1197, 1207, 1226, 1271, 1291, 1299, 1325, 1362, 1402, 1422, 1449, 1457, 1463, 1489, 1505, 1592, 2699, 3034, 3049, 3074, 3081, 3088, 3104, 3105, 3116, 3129, 3130, 3145, 3182
Zero-point energy: 527.3 kJ/mol
Entropy at 298.15 K (vibrations below 60 cm^-1 counted as 60): 593.6 J/(mol K)
Rotational constants (GHz): 0.491, 0.279, 0.263

C[Si@@](CS)(C[N+](=O)[O-])[C@]1(Cl)SCC[C@H]1Cl, C7H13Cl2NO2S2Si:

28
C[Si@@](CS)(C[N+](=O)[O-])[C@]1(Cl)SCC[C@H]1Cl C7H13Cl2NO2S2Si
C -2.0574 1.4559 1.1376
Si -0.4351 1.0203 0.3542
C 0.2632 2.4116 -0.6730
S 0.4325 3.9271 0.3282
C 0.7529 0.6328 1.7946
N 2.1712 0.5221 1.3896
O 2.8063 1.5601 1.2616
O 2.6216 -0.5959 1.1783
C -0.6903 -0.5663 -0.6719
Cl -1.7300 -0.0340 -2.0748
S -1.5295 -1.8116 0.3221
C -0.7783 -3.2476 -0.5424
C 0.0545 -2.6743 -1.6832
C 0.5379 -1.3237 -1.1846
Cl 1.4664 -0.4382 -2.4157
H -2.4085 0.6538 1.7875
H -1.9564 2.3664 1.7274
H -2.8136 1.6237 0.3704
H -0.4400 2.6546 -1.4701
H 1.2126 2.1708 -1.1459
H 1.5192 3.5310 1.0011
H 0.6966 1.4579 2.5017
H 0.4784 -0.3048 2.2709
H -0.1612 -3.7822 0.1757
H -1.5722 -3.9012 -0.8920
H 0.8951 -3.3199 -1.9294
H -0.5507 -2.5295 -2.5762
H 1.2149 -1.4589 -0.3419

Frequencies (harmonic, cm-1): 27, 33, 68, 85, 91, 97, 108, 119, 134, 142, 159, 177, 183, 187, 200, 218, 261, 277, 302, 333, 378, 399, 474, 503, 536, 562, 641, 659, 685, 715, 736, 744, 762, 775, 790, 795, 815, 850, 854, 918, 927, 946, 982, 1007, 1035, 1096, 1146, 1166, 1180, 1202, 1208, 1226, 1280, 1291, 1294, 1327, 1372, 1405, 1424, 1451, 1462, 1465, 1489, 1505, 1592, 2704, 3036, 3070, 3077, 3081, 3086, 3096, 3122, 3130, 3131, 3133, 3146, 3162
Zero-point energy: 527.8 kJ/mol
Entropy at 298.15 K (vibrations below 60 cm^-1 counted as 60): 590.1 J/(mol K)
Rotational constants (GHz): 0.476, 0.296, 0.269

Cc1[nH]c(CSc2cc(F)cnc2C(C)C)nc1O, C13H16FN3OS:

35
Cc1[nH]c(CSc2cc(F)cnc2C(C)C)nc1O C13H16FN3OS
C -0.3547 3.7912 -2.4877
C -0.4339 2.9570 -1.2627
N -1.5023 2.1316 -0.9431
C -1.2316 1.5238 0.2359
C -2.1043 0.5050 0.8633
S -2.3119 -0.9755 -0.1901
C -0.6170 -1.2758 -0.6135
C -0.2161 -0.9877 -1.9169
C 1.0993 -1.2192 -2.2537
F 1.5293 -0.9543 -3.4957
C 1.9825 -1.7177 -1.3143
N 1.5980 -1.9911 -0.0704
C 0.3273 -1.7846 0.2949
C 0.0048 -2.1186 1.7307
C 0.8098 -1.2175 2.6671
C 0.2937 -3.5909 2.0124
N -0.0593 1.9018 0.7087
C 0.4229 2.7849 -0.2127
O 1.6218 3.3932 -0.0539
H -0.3657 3.1865 -3.3955
H 0.5778 4.3498 -2.4702
H -1.1751 4.5075 -2.5457
H -2.3050 1.9517 -1.5194
H -1.6736 0.2296 1.8224
H -3.1192 0.8690 1.0249
H -0.9106 -0.5884 -2.6413
H 3.0165 -1.8983 -1.5767
H -1.0596 -1.9424 1.8858
H 0.6304 -0.1624 2.4589
H 1.8738 -1.4111 2.5342
H 0.5475 -1.4233 3.7051
H -0.3010 -4.2424 1.3722
H 1.3470 -3.8033 1.8358
H 0.0608 -3.8253 3.0510
H 1.9976 3.0471 0.7599

Frequencies (harmonic, cm-1): 18, 26, 36, 66, 83, 92, 104, 114, 178, 188, 223, 229, 236, 241, 246, 271, 288, 298, 311, 311, 370, 411, 422, 437, 468, 492, 501, 515, 578, 588, 629, 652, 683, 689, 710, 726, 746, 789, 824, 900, 907, 915, 935, 942, 946, 980, 1000, 1045, 1068, 1069, 1086, 1138, 1140, 1160, 1165, 1210, 1230, 1238, 1262, 1276, 1286, 1289, 1355, 1358, 1374, 1398, 1416, 1418, 1426, 1459, 1462, 1477, 1492, 1494, 1503, 1507, 1507, 1511, 1528, 1567, 1607, 1634, 1707, 3031, 3032, 3036, 3065, 3072, 3089, 3111, 3113, 3118, 3127, 3136, 3139, 3188, 3213, 3657, 3834
Zero-point energy: 730.5 kJ/mol
Entropy at 298.15 K (vibrations below 60 cm^-1 counted as 60): 590.3 J/(mol K)
Rotational constants (GHz): 0.446, 0.281, 0.244

Cc1[nH]c(NN)c(C)c1C(F)(F)F, C7H10F3N3:

23
Cc1[nH]c(NN)c(C)c1C(F)(F)F C7H10F3N3
C 2.3307 0.0104 -1.8067
C 1.1605 0.1233 -0.8875
N 0.1279 0.9686 -1.1608
C -0.8272 0.9102 -0.1714
N -1.9876 1.6948 -0.2861
N -3.1445 0.9993 -0.7843
C -0.4138 -0.0031 0.7669
C -1.1428 -0.3984 2.0094
C 0.8482 -0.4927 0.3069
C 1.6666 -1.4963 1.0170
F 2.7664 -1.8353 0.3303
F 0.9875 -2.6341 1.2511
F 2.0791 -1.0631 2.2223
H 3.2626 0.2193 -1.2870
H 2.4064 -0.9883 -2.2316
H 2.2308 0.7217 -2.6252
H 0.0857 1.6049 -1.9362
H -2.2451 2.0876 0.6058
H -3.0717 0.0149 -0.5449
H -3.1173 1.0622 -1.7929
H -0.5606 -0.1670 2.9009
H -1.3482 -1.4679 2.0235
H -2.0933 0.1291 2.0805

Frequencies (harmonic, cm-1): 24, 57, 76, 85, 128, 148, 153, 179, 228, 253, 279, 305, 345, 373, 401, 459, 520, 527, 574, 589, 606, 651, 704, 725, 755, 794, 891, 945, 1005, 1053, 1060, 1066, 1075, 1146, 1152, 1181, 1200, 1250, 1304, 1317, 1379, 1422, 1430, 1473, 1487, 1489, 1493, 1507, 1511, 1527, 1591, 1659, 1681, 3041, 3052, 3110, 3118, 3126, 3133, 3453, 3562, 3574, 3669
Zero-point energy: 467.0 kJ/mol
Entropy at 298.15 K (vibrations below 60 cm^-1 counted as 60): 485.1 J/(mol K)
Rotational constants (GHz): 1.291, 0.564, 0.438

Cc1[nH]c2ccncc2c1Nc1nnns1, C9H8N6S:

24
Cc1[nH]c2ccncc2c1Nc1nnns1 C9H8N6S
C 2.2276 -0.5385 -1.4448
C 0.9144 -0.6806 -0.7669
N 0.4952 -1.8784 -0.2264
C -0.7438 -1.7275 0.3418
C -1.5836 -2.6274 0.9904
C -2.7828 -2.1121 1.4514
N -3.1761 -0.8284 1.3184
C -2.3624 0.0148 0.6967
C -1.1268 -0.3848 0.1807
C -0.0559 0.2580 -0.5284
N 0.0296 1.6153 -0.8878
C 0.8102 2.4926 -0.2183
N 0.8493 3.7785 -0.4976
N 1.7199 4.4170 0.3131
N 2.3391 3.7130 1.1719
S 1.8674 2.0778 1.0601
H 3.0495 -0.5800 -0.7292
H 2.3752 -1.3277 -2.1815
H 2.2720 0.4210 -1.9546
H 1.0206 -2.7321 -0.2599
H -1.3298 -3.6674 1.1356
H -3.4813 -2.7605 1.9629
H -2.6991 1.0407 0.6072
H -0.6284 2.0167 -1.5348

Frequencies (harmonic, cm-1): 22, 40, 63, 124, 138, 160, 204, 232, 285, 296, 313, 370, 390, 419, 439, 497, 538, 551, 583, 608, 614, 654, 658, 688, 703, 736, 783, 816, 828, 889, 935, 937, 950, 977, 1013, 1057, 1065, 1093, 1187, 1206, 1247, 1259, 1282, 1322, 1330, 1348, 1382, 1424, 1427, 1477, 1481, 1492, 1501, 1509, 1577, 1618, 1642, 1671, 3040, 3106, 3140, 3164, 3182, 3205, 3614, 3674
Zero-point energy: 455.6 kJ/mol
Entropy at 298.15 K (vibrations below 60 cm^-1 counted as 60): 482.2 J/(mol K)
Rotational constants (GHz): 1.008, 0.312, 0.271

Cc1[nH]ccc1/C=C(/[Si@@](C)(CN(C)C)CP(C)C)S(C)(=O)=O, C15H29N2O2PSSi:

51
Cc1[nH]ccc1/C=C(/[Si@@](C)(CN(C)C)CP(C)C)S(C)(=O)=O C15H29N2O2PSSi
C -4.3542 1.2372 0.8327
C -3.9896 -0.1272 1.3068
N -4.9198 -0.9515 1.8587
C -4.3530 -2.1604 2.1907
C -3.0361 -2.1212 1.8350
C -2.7871 -0.8281 1.2605
C -1.5786 -0.2190 0.7454
C -0.3924 -0.7065 0.3062
Si 0.9863 0.4555 -0.2597
C 0.4332 2.1916 0.1539
C 2.6346 0.1597 0.5969
N 2.6955 0.6154 1.9860
C 4.0792 0.6844 2.4243
C 1.9574 -0.2846 2.8573
C 1.2491 0.2295 -2.1040
P 2.3573 1.4685 -2.8942
C 2.5079 0.7175 -4.5646
C 1.1408 2.7836 -3.3061
S -0.0438 -2.4236 0.1804
C -1.2826 -3.0642 -0.9081
O -0.1767 -3.0812 1.4518
O 1.2128 -2.5300 -0.5157
H -4.7635 1.2154 -0.1778
H -3.4850 1.8905 0.8228
H -5.0985 1.6880 1.4887
H -5.8797 -0.7028 2.0100
H -4.9293 -2.9309 2.6696
H -2.3073 -2.8921 2.0051
H -1.6508 0.8638 0.6997
H 0.2367 2.2865 1.2223
H -0.4525 2.5039 -0.4020
H 1.2436 2.8836 -0.0840
H 2.9498 -0.8905 0.4908
H 3.3440 0.7583 0.0142
H 4.6289 1.3826 1.7954
H 4.5785 -0.2961 2.3731
H 4.1203 1.0381 3.4540
H 2.3287 -1.3195 2.7974
H 0.9019 -0.2947 2.5913
H 2.0464 0.0564 3.8880
H 1.7230 -0.7503 -2.2169
H 0.2903 0.1882 -2.6343
H 3.1001 -0.1943 -4.4996
H 3.0220 1.4089 -5.2321
H 1.5296 0.4762 -4.9849
H 0.8231 3.3033 -2.4043
H 0.2626 2.3722 -3.8086
H 1.6146 3.5117 -3.9642
H -2.2677 -2.9072 -0.4778
H -1.0679 -4.1269 -1.0014
H -1.1819 -2.5676 -1.8691

Frequencies (harmonic, cm-1): 17, 22, 26, 29, 50, 55, 56, 63, 88, 106, 112, 118, 139, 156, 170, 180, 189, 194, 204, 209, 211, 219, 226, 237, 248, 254, 266, 270, 274, 289, 302, 339, 350, 370, 381, 401, 410, 455, 465, 519, 520, 563, 622, 625, 637, 654, 665, 681, 686, 717, 724, 739, 746, 749, 768, 777, 799, 812, 831, 839, 873, 883, 910, 917, 918, 935, 965, 966, 978, 984, 989, 1057, 1058, 1060, 1068, 1084, 1110, 1112, 1119, 1161, 1162, 1165, 1188, 1277, 1283, 1288, 1295, 1313, 1327, 1327, 1332, 1344, 1348, 1373, 1413, 1418, 1442, 1450, 1456, 1458, 1460, 1464, 1466, 1469, 1470, 1477, 1478, 1480, 1483, 1491, 1493, 1503, 1505, 1515, 1516, 1530, 1586, 1635, 2938, 2947, 2948, 2998, 3019, 3021, 3023, 3031, 3038, 3056, 3070, 3073, 3077, 3102, 3104, 3107, 3108, 3115, 3118, 3124, 3125, 3131, 3135, 3139, 3162, 3173, 3268, 3284, 3674
Zero-point energy: 1117.1 kJ/mol
Entropy at 298.15 K (vibrations below 60 cm^-1 counted as 60): 765.5 J/(mol K)
Rotational constants (GHz): 0.282, 0.141, 0.128